Calculated torsional profiles of CC[C@@H](Br)CC#N (isolated molecules, the rest relaxed at each angle, atoms numbered as in the SMILES, hydrogens last, ±0.4 kJ/mol):

| C1-C2-C3-Br4 angle (degrees) | relative energy (kJ/mol) |
| --- | --- |
| -120 | 25 |
| -60 | 2 |
| 0 | 24 |
| 60 | 0 |
| 120 | 15 |
| 180 | 8 |